**Calculated reaction thermochemistry (isolated molecules, 298.15 K, machine-learned potential, ±0.6 kcal/mol)**

reaction: heat of reaction (kcal/mol); ΔG (kcal/mol)
Fc1csc(F)n1 + O[N+](=O)[O-] (nitric acid) → O=[N+]([O-])c1sc(F)nc1F + O (water): -20.2; -18.9
Fc1csc(F)n1 + ClCl (chlorine) → Fc1nc(F)c(Cl)s1 + Cl (hydrogen chloride): -22.2; -21.9